**Calculated proton affinities (gas phase, 298.15 K, ±0.5 kcal/mol)**

**CC(C)C1COC(C2CC2)C1**

ion formed	atom	proton affinity (kcal/mol)
CC(C)C1C[OH+]C(C2CC2)C1	O	207.4

**O=S(=O)(O)OCCBr**

ion formed	atom	proton affinity (kcal/mol)
O=S(O)(=[OH+])OCCBr	O	183.2
O=S(=O)(O)[OH+]CCBr	O	169.7
O=S(=O)([OH2+])OCCBr	O	168.0

**CC(C)(C)N1CC(Br)CC1=O**

ion formed	atom	proton affinity (kcal/mol)
CC(C)(C)N1CC(Br)CC1=[OH+]	O	216.7